**Reaction enthalpies from bond strengths, computed (gas phase, 298.15 K, bond dissociation enthalpies in kJ/mol, from a machine-learned potential, ±2 kJ/mol)**

CSc1cc(CO)no1 + C -> CSc1cc(C(C)O)no1 + [H][H]: ΔH 34.6 kJ/mol
  broken: C-H in CSc1cc(CO)no1 348.3, C-H in C 438.0
  formed: C-C in CSc1cc(C(C)O)no1 316.3, H-H in [H][H] 435.4